Distorted molecules: computed positions (Å), relaxed positions (Å), forces (eV/Å, ±0.009) and work on the way back, half of force times distance (eV); atoms in the order of the SMILES, hydrogens last

CN(C)/C=N\C(=O)CC#N

atom x y z x0 y0 z0 Fx Fy Fz work
C1 0.371 1.402 -0.334 0.387 1.385 -0.336 -1.709 -15.674 8.426 0.111
N2 0.594 0.226 -1.155 0.605 0.249 -1.211 0.712 1.031 -4.200 0.133
C3 1.140 0.438 -2.616 1.179 0.519 -2.515 2.041 3.532 4.994 0.435
C4 0.413 -0.989 -0.938 0.272 -0.998 -0.870 -2.123 -5.975 3.717 0.303
N5 -0.223 -1.460 0.465 -0.203 -1.438 0.252 -7.002 -10.201 -29.429 2.952
C6 0.091 -0.993 1.364 0.051 -0.870 1.469 10.409 11.580 29.243 2.039
O7 1.179 -0.538 1.953 1.104 -0.377 1.831 -1.019 0.211 -2.606 0.214
C8 -1.002 -1.096 2.663 -1.113 -1.019 2.450 -2.678 1.821 -7.069 0.972
C9 -2.180 -0.138 1.861 -2.251 -0.222 1.996 -3.319 0.834 1.849 0.208
N10 -3.243 0.393 1.577 -3.114 0.442 1.609 4.975 -2.134 0.773 0.281
H11 0.368 2.122 -0.756 0.337 2.280 -0.950 -0.085 15.585 -10.324 2.234
H12 1.129 1.415 0.330 1.181 1.476 0.404 2.534 -0.043 2.594 0.161
H13 -0.543 1.330 0.246 -0.562 1.265 0.184 -0.202 -0.455 -0.109 0.020
H14 0.422 1.125 -2.963 0.568 1.245 -3.052 0.019 1.516 -0.900 0.132
H15 1.121 -0.364 -3.227 1.226 -0.401 -3.092 -0.028 -3.011 -1.228 -0.029
H16 2.248 0.779 -2.360 2.188 0.916 -2.411 -2.465 -0.211 -1.299 0.093
H17 0.510 -1.798 -1.880 0.352 -1.708 -1.689 -0.259 2.203 3.151 0.421
H18 -1.512 -2.000 2.386 -1.411 -2.064 2.497 -0.070 -0.874 1.334 0.098
H19 -0.730 -0.724 3.600 -0.797 -0.680 3.432 0.268 0.262 1.081 -0.094

Sum of the work: 10.684 eV. Energy above the relaxed shape: 9.843 eV

O=C(O)CC(=O)C(=O)C[C@@H]1CO1

atom x y z x0 y0 z0 Fx Fy Fz work
O1 0.812 0.375 1.746 0.812 0.375 1.746 0.006 0.036 -0.017 0.000
C2 0.708 -0.777 2.078 0.708 -0.777 2.078 -0.095 -0.087 0.057 0.000
O3 1.286 -1.289 3.173 1.286 -1.289 3.173 0.012 0.011 -0.001 0.000
C4 -0.096 -1.807 1.331 -0.096 -1.807 1.331 -1.842 -0.711 1.364 0.000
C5 -0.602 -1.205 0.043 -0.602 -1.205 0.043 -0.077 -0.046 0.076 0.000
O6 -1.773 -1.082 -0.220 -1.773 -1.082 -0.220 -0.034 0.022 -0.039 0.000
C7 0.479 -0.794 -0.966 0.479 -0.794 -0.966 0.007 0.020 -0.004 0.000
O8 1.562 -1.327 -0.895 1.562 -1.327 -0.895 0.018 -0.014 0.004 0.000
C9 0.103 0.247 -1.983 0.103 0.247 -1.983 -0.014 -0.012 -0.008 0.000
C10 0.084 1.610 -1.335 0.084 1.610 -1.335 -0.009 0.008 0.003 0.000
C11 -1.139 2.154 -0.754 -1.139 2.154 -0.754 -0.009 0.024 0.020 0.000
O12 -0.661 2.607 -2.028 -0.661 2.607 -2.028 0.013 -0.010 0.004 0.000
H13 1.770 -0.567 3.594 1.770 -0.567 3.594 0.003 -0.003 0.002 0.000
H14 -1.023 -2.160 2.000 -0.939 -2.127 1.939 2.081 0.801 -1.499 0.146
H15 0.543 -2.666 1.126 0.543 -2.666 1.126 -0.068 -0.023 0.051 0.000
H16 -0.892 0.035 -2.371 -0.892 0.035 -2.371 0.006 0.010 0.005 0.000
H17 0.834 0.219 -2.789 0.834 0.219 -2.789 0.003 -0.007 0.003 0.000
H18 1.033 1.955 -0.941 1.033 1.955 -0.941 -0.003 0.000 -0.004 0.000
H19 -1.067 2.881 0.044 -1.067 2.881 0.044 0.002 -0.015 -0.014 0.000
H20 -2.044 1.561 -0.791 -2.044 1.561 -0.791 0.002 -0.002 -0.002 0.000

Sum of the work: 0.146 eV. Energy above the relaxed shape: 0.161 eV

CC(C)(C)CO/C=C/c1ccncc1

atom x y z x0 y0 z0 Fx Fy Fz work
C1 -1.920 -1.270 -2.692 -1.928 -1.268 -2.689 -1.624 -0.293 -0.597 0.005
C2 -1.958 -1.643 -1.223 -1.982 -1.629 -1.208 -1.599 1.266 0.767 0.034
C3 -1.824 -3.111 -1.021 -1.829 -3.139 -1.037 0.325 -1.753 -0.102 0.025
C4 -3.313 -1.148 -0.603 -3.306 -1.172 -0.602 0.386 -1.005 0.473 0.014
C5 -0.847 -0.987 -0.473 -0.820 -0.979 -0.474 1.902 0.480 -0.976 0.028
O6 -0.928 0.445 -0.646 -0.919 0.435 -0.590 -0.053 -0.885 0.719 0.024
C7 0.016 1.126 0.011 0.043 1.157 0.011 1.475 1.174 0.409 0.038
C8 1.132 0.724 0.677 1.099 0.697 0.699 -1.755 -1.761 -0.486 0.047
C9 2.121 1.579 1.310 2.101 1.571 1.308 -1.525 -1.182 -1.354 0.021
C10 1.865 2.899 1.505 1.903 2.933 1.560 4.551 2.339 2.426 0.193
C11 2.970 3.676 2.114 2.927 3.679 2.124 -4.485 0.108 -1.579 0.089
N12 4.106 3.165 2.456 4.121 3.181 2.467 1.371 2.194 1.028 0.033
C13 4.305 1.921 2.250 4.302 1.879 2.240 -0.818 -4.881 -1.724 0.112
C14 3.332 1.028 1.628 3.341 1.049 1.677 2.283 2.633 1.907 0.085
H15 -2.034 -0.198 -2.861 -2.026 -0.193 -2.832 -0.075 -0.095 0.204 0.002
H16 -0.991 -1.553 -3.134 -0.985 -1.589 -3.134 0.692 -0.387 -0.404 0.009
H17 -2.769 -1.793 -3.242 -2.740 -1.761 -3.226 1.092 0.588 0.610 0.030
H18 -2.609 -3.668 -1.555 -2.635 -3.660 -1.553 0.081 0.246 0.274 0.000
H19 -1.829 -3.434 0.039 -1.866 -3.422 0.016 -0.151 0.363 -0.482 0.011
H20 -0.879 -3.488 -1.447 -0.882 -3.489 -1.452 -0.166 0.196 0.115 0.000
H21 -3.409 -1.401 0.479 -3.354 -1.421 0.460 0.320 0.138 -0.670 0.014
H22 -3.472 -0.094 -0.711 -3.433 -0.096 -0.707 0.175 0.553 -0.112 0.003
H23 -4.134 -1.651 -1.095 -4.139 -1.667 -1.103 -0.235 -0.184 -0.230 0.003
H24 0.153 -1.284 -0.931 0.131 -1.309 -0.904 -1.016 0.075 0.638 0.019
H25 -0.851 -1.257 0.585 -0.834 -1.254 0.586 -0.045 0.169 0.007 0.000
H26 -0.112 2.195 -0.097 -0.126 2.214 -0.140 -0.322 0.051 -0.205 0.007
H27 1.260 -0.355 0.803 1.268 -0.366 0.799 0.247 0.339 -0.067 -0.001
H28 0.971 3.393 1.359 0.960 3.413 1.342 -1.694 0.662 -0.485 0.020
H29 2.761 4.744 2.308 2.780 4.733 2.319 0.410 -0.614 -0.059 0.007
H30 5.253 1.461 2.511 5.266 1.477 2.524 0.081 0.319 0.169 0.004
H31 3.549 0.002 1.512 3.563 0.002 1.518 0.172 -0.850 -0.214 0.001

Sum of the work: 0.877 eV. Energy above the relaxed shape: 0.895 eV

CS[C@@H]1C=C1C(C)C

atom x y z x0 y0 z0 Fx Fy Fz work
C1 0.910 -0.579 3.503 0.910 -0.579 3.503 0.020 -0.005 0.008 0.000
S2 1.231 -0.846 1.749 1.231 -0.846 1.749 0.007 -0.005 0.004 0.000
C3 0.499 0.660 1.102 0.499 0.660 1.102 -0.001 -0.013 -0.006 0.000
C4 -0.981 0.767 0.871 -0.981 0.767 0.871 0.020 -0.004 -0.037 0.000
C5 -0.253 0.615 -0.191 -0.253 0.615 -0.191 -0.021 0.009 0.036 0.000
C6 -0.093 0.400 -1.645 -0.093 0.400 -1.645 -0.079 -0.102 0.026 0.000
C7 0.682 -0.895 -1.891 0.682 -0.895 -1.891 -1.219 -1.800 0.806 0.000
C8 -1.447 0.387 -2.344 -1.447 0.387 -2.344 -0.011 -0.013 0.025 0.000
H9 1.326 -1.426 4.044 1.326 -1.426 4.044 -0.003 0.005 -0.003 0.000
H10 -0.159 -0.525 3.693 -0.159 -0.525 3.693 -0.015 0.003 0.003 0.000
H11 1.394 0.332 3.849 1.394 0.332 3.849 -0.003 0.000 -0.003 0.000
H12 1.074 1.546 1.360 1.074 1.546 1.360 -0.003 0.005 0.000 0.000
H13 -1.937 0.862 1.350 -1.937 0.862 1.350 -0.003 0.007 0.004 0.000
H14 0.503 1.232 -2.033 0.503 1.232 -2.033 0.023 -0.017 -0.009 0.000
H15 1.650 -0.875 -1.391 1.650 -0.875 -1.391 -0.039 -0.076 0.049 0.000
H16 0.846 -1.036 -2.959 0.846 -1.036 -2.959 -0.053 -0.077 0.036 0.000
H17 0.068 -1.834 -1.472 0.123 -1.749 -1.510 1.354 2.056 -0.920 0.142
H18 -2.059 -0.430 -1.958 -2.059 -0.430 -1.958 0.017 0.007 -0.002 0.000
H19 -1.985 1.319 -2.183 -1.985 1.319 -2.183 0.003 0.013 0.003 0.000
H20 -1.323 0.240 -3.415 -1.323 0.240 -3.415 0.003 0.008 -0.017 0.000

Sum of the work: 0.142 eV. Energy above the relaxed shape: 0.158 eV

S/N=C/C=C/c1ccncc1

atom x y z x0 y0 z0 Fx Fy Fz work
S1 0.555 1.990 -4.918 0.561 1.971 -4.903 0.732 -1.100 0.210 0.014
N2 -0.003 1.850 -3.330 -0.016 1.858 -3.315 -0.211 0.514 -0.180 0.002
C3 0.447 0.887 -2.620 0.431 0.873 -2.621 0.796 -1.207 -0.341 0.002
C4 -0.014 0.738 -1.251 -0.006 0.703 -1.254 2.051 -2.664 0.383 0.054
C5 0.489 -0.322 -0.475 0.436 -0.311 -0.489 -2.111 2.573 -0.975 0.077
C6 0.063 -0.575 0.886 0.057 -0.573 0.897 -0.040 -0.247 1.973 0.011
C7 0.613 -1.689 1.598 0.591 -1.679 1.559 0.389 0.921 -3.581 0.070
C8 0.237 -1.920 2.865 0.231 -1.929 2.877 -0.070 -0.405 1.437 0.011
N9 -0.588 -1.160 3.566 -0.612 -1.165 3.574 -0.297 0.165 0.452 0.005
C10 -1.094 -0.103 2.942 -1.122 -0.105 2.935 -1.346 0.767 1.128 0.014
C11 -0.839 0.250 1.653 -0.827 0.229 1.623 2.150 -2.140 -1.799 0.062
H12 -0.130 3.047 -5.233 -0.130 3.074 -5.200 -0.640 0.878 -0.099 0.010
H13 1.182 0.107 -3.037 1.143 0.143 -3.017 -0.928 1.043 0.659 0.043
H14 -0.708 1.463 -0.914 -0.709 1.439 -0.883 -0.497 0.460 0.440 0.002
H15 1.147 -1.028 -0.925 1.140 -1.013 -0.925 0.490 -0.311 -0.269 -0.004
H16 1.295 -2.363 1.035 1.283 -2.338 1.053 -0.500 0.487 0.709 0.015
H17 0.637 -2.757 3.379 0.639 -2.786 3.398 0.266 -0.694 0.454 0.015
H18 -1.819 0.508 3.516 -1.804 0.508 3.509 0.595 -0.439 -0.258 0.005
H19 -1.281 1.050 1.157 -1.285 1.102 1.182 -0.829 1.399 -0.346 0.034

Sum of the work: 0.443 eV. Energy above the relaxed shape: 0.449 eV